Bond strengths of COC(=S)Cc1ccco1 (calculated, isolated molecules, 298.15 K, from a machine-learned potential, ±0.02 eV)

{"bond": "C-O", "radicals_formed": "[CH3] (methyl radical) + [O]C(=S)Cc1ccco1", "bond_dissociation_enthalpy_ev": 2.621}
{"bond": "C-O", "radicals_formed": "C[O] (methoxy radical) + S=[C]Cc1ccco1", "bond_dissociation_enthalpy_ev": 4.170}
{"bond": "C-C", "radicals_formed": "CO[C]=S + [CH2]c1ccco1", "bond_dissociation_enthalpy_ev": 3.162}
{"bond": "C-C", "radicals_formed": "[CH2]C(=S)OC + [c]1ccco1", "bond_dissociation_enthalpy_ev": 4.332}
{"bond": "C-H", "radicals_formed": "[CH2]OC(=S)Cc1ccco1 + [H] (hydrogen atom)", "bond_dissociation_enthalpy_ev": 4.314}
{"bond": "C-H", "radicals_formed": "COC(=S)[CH]c1ccco1 + [H] (hydrogen atom)", "bond_dissociation_enthalpy_ev": 3.305}
{"bond": "C-H", "radicals_formed": "COC(=S)Cc1[c]cco1 + [H] (hydrogen atom)", "bond_dissociation_enthalpy_ev": 5.204}
{"bond": "C-H", "radicals_formed": "COC(=S)Cc1c[c]co1 + [H] (hydrogen atom)", "bond_dissociation_enthalpy_ev": 5.198}
{"bond": "C-H", "radicals_formed": "COC(=S)Cc1cc[c]o1 + [H] (hydrogen atom)", "bond_dissociation_enthalpy_ev": 5.198}